# Isomers of C8H15N3O3 (computed, isolated molecules, 298.15 K, ±3 kJ/mol)

| isomer | relative enthalpy (kJ/mol) |
| --- | --- |
| CC(=O)C[C@@H](N)C(=O)NCNC(C)=O | 0.0 |
| NC(=O)N1C[C@@H]2OCC[C@@H]2[C@H]1[C@@H](N)O | 41.7 |
| NC[C@@H]1CC[C@@H](C(N)=O)[C@H]([N+](=O)[O-])C1 | 265.7 |
| CC(=O)NN1CCN(OC(C)=O)CC1 | 288.2 |